Geometry and vibrations, computed (isolated molecules, Å, at the energy minimum)

**CS[C@]1(OC(F)(F)F)CCC[C@H]2[C@](F)(Br)CS[C@]21C, C11H15BrF4OS2**

Frequencies (harmonic, cm-1): 36, 54, 65, 79, 110, 134, 145, 162, 177, 198, 199, 213, 234, 243, 254, 274, 298, 308, 314, 328, 353, 370, 422, 422, 434, 465, 486, 512, 538, 561, 614, 628, 660, 706, 728, 742, 756, 773, 811, 854, 860, 886, 906, 926, 954, 981, 985, 1002, 1017, 1032, 1080, 1096, 1105, 1119, 1134, 1147, 1162, 1178, 1202, 1207, 1226, 1248, 1277, 1279, 1296, 1320, 1336, 1364, 1374, 1375, 1383, 1403, 1420, 1472, 1475, 1482, 1487, 1492, 1500, 1504, 1511, 3036, 3052, 3055, 3065, 3069, 3080, 3088, 3094, 3122, 3129, 3134, 3140, 3143, 3161, 3172
Zero-point energy: 672 kJ/mol
Entropy at 298.15 K (vibrations below 60 cm^-1 counted as 60): 588.1 J/(mol K)
Rotational constants (GHz): 0.438, 0.194, 0.178

34
C11H15BrF4OS2
C -2.0640 2.1097 -1.7124
S -1.7505 2.0268 0.0589
C -0.6773 0.5912 0.3158
O -1.2868 -0.6713 -0.0557
C -2.5421 -1.0221 0.2578
F -2.6277 -2.3384 0.1036
F -2.8973 -0.7315 1.5092
F -3.4532 -0.4704 -0.5473
C -0.3838 0.6197 1.8252
C 0.4463 -0.5742 2.2701
C 1.7875 -0.5845 1.5489
C 1.6541 -0.5021 0.0289
C 1.3682 -1.8521 -0.6407
F 0.6289 -2.6755 0.1609
Br 3.0694 -2.8012 -0.9007
C 0.6435 -1.6612 -1.9745
S 0.4686 0.1181 -2.2467
C 0.6592 0.5745 -0.4861
C 1.3342 1.9456 -0.4482
H -2.8721 2.8321 -1.8124
H -2.3894 1.1490 -2.0965
H -1.1984 2.4597 -2.2683
H 0.1529 1.5456 2.0364
H -1.3238 0.6703 2.3685
H 0.6113 -0.5093 3.3457
H -0.0973 -1.4978 2.0823
H 2.3655 -1.4733 1.8048
H 2.3721 0.2769 1.8808
H 2.6124 -0.1916 -0.3860
H 1.1958 -2.0825 -2.8076
H -0.3284 -2.1405 -1.8924
H 2.2937 1.8835 -0.9571
H 0.7267 2.7007 -0.9411
H 1.5017 2.2761 0.5759

**CS[C@]1(OC(F)(F)F)CCN(C(F)F)C1, C7H10F5NOS**

Frequencies (harmonic, cm-1): 28, 57, 76, 97, 110, 125, 141, 162, 180, 212, 230, 261, 321, 332, 368, 388, 454, 479, 528, 542, 576, 630, 649, 670, 727, 741, 785, 831, 865, 928, 950, 980, 987, 1009, 1022, 1035, 1075, 1114, 1130, 1156, 1191, 1206, 1224, 1239, 1261, 1280, 1291, 1330, 1345, 1361, 1371, 1378, 1404, 1445, 1478, 1484, 1491, 1508, 1530, 3016, 3024, 3054, 3088, 3118, 3122, 3137, 3144, 3149, 3158
Zero-point energy: 477 kJ/mol
Entropy at 298.15 K (vibrations below 60 cm^-1 counted as 60): 512.3 J/(mol K)
Rotational constants (GHz): 0.938, 0.312, 0.274

25
C7H10F5NOS
C 0.4902 -1.2492 2.6355
S -0.9932 -0.7383 1.7526
C -0.2730 0.2634 0.4407
O 0.4360 1.4324 0.9238
C -0.1566 2.2961 1.7664
F 0.4480 3.4685 1.6335
F -1.4572 2.4677 1.5305
F -0.0329 1.9298 3.0446
C -1.3811 0.6276 -0.5694
C -1.0718 -0.2390 -1.7801
N 0.3916 -0.2069 -1.7738
C 1.0479 -0.9876 -2.7321
F 0.6750 -0.6011 -3.9696
F 0.7236 -2.3245 -2.6513
C 0.7771 -0.4939 -0.3951
H 0.1510 -1.8561 3.4714
H 1.0235 -0.3833 3.0172
H 1.1404 -1.8515 2.0051
H -1.2647 1.6750 -0.8348
H -2.3797 0.4742 -0.1669
H -1.4535 -1.2568 -1.6464
H -1.4600 0.1703 -2.7080
H 2.1289 -0.9148 -2.6337
H 1.7828 -0.1384 -0.1814
H 0.7078 -1.5637 -0.1786